Tautomers, calculated (gas phase, 298.15 K, ±0.4 kcal/mol):

tautomer A: tautomer B, ΔH (A to B) (kcal/mol), ΔG (A to B) (kcal/mol)
OCCC1C=C1O: O=C1CC1CCO, -19.6, -19.7
OCCC1=C(O)C1: O=C1CC1CCO, -20.6, -20.0
COC(O)=CC(=S)C=O: COC(=O)CC(=S)C=O, -2.7, -3.9
COC(=O)C=C(S)C=O: COC(=O)CC(=S)C=O, 6.1, 5.4
OC(C=CCF)=CBr: O=C(C=CCF)CBr, -8.6, -8.7
N#CCC=CC(O)C=O: N#CCC=CC(=O)CO, -5.1, -5.4
N#CC=CCC(O)C=O: N#CCC=CC(=O)CO, -2.9, -3.4
N#CC=CC=C(O)CO: N#CCC=CC(=O)CO, -7.1, -7.5